## Reaction thermochemistry (computed, gas phase, 298.15 K, ±3 kJ/mol)

| reaction | ΔH (kJ/mol) |
| --- | --- |
| C=CC1CC(=O)N(C(=O)O)C1 + Br -> CC(Br)C1CC(=O)N(C(=O)O)C1 | -80 |
| C=CC1CC(=O)N(C(=O)O)C1 + CO -> C=CC1CC(=O)N(C(=O)OC)C1 + O | 9 |
| C=CC1CC(=O)N(C(=O)O)C1 + Cl -> CC(Cl)C1CC(=O)N(C(=O)O)C1 | -72 |
| C=CC1CC(=O)N(C(=O)O)C1 + O -> CC(O)C1CC(=O)N(C(=O)O)C1 | -54 |
| C=CC1CC(=O)N(C(C)=O)C1 + C=CC=C -> CC(=O)N1CC(C2CC=CCC2)CC1=O | -168 |
| C=CC1CC(=O)N(C(C)=O)C1 + BrBr -> CC(=O)N1CC(C(Br)CBr)CC1=O | -121 |
| C=CC1CC(=O)N(C(C)=O)C1 + Br -> CC(=O)N1CC(CCBr)CC1=O | -71 |
| C=CC1CC(=O)N(C(C)=O)C1 + C -> C=CC1CC(=O)N(C=O)C1 + CC | 39 |
| C=CC1CC(=O)N(C(C)C)C1 + Cl -> CC(Cl)C1CC(=O)N(C(C)C)C1 | -76 |
| C=CC1CC(=O)N(C(C)C)C1 + ClCl -> C=CC1CC(=O)N(C(C)C)C1Cl + Cl | -139 |
| C=CC1CC(=O)N(C(C)C)C1 + C -> C=C + CC1CC(=O)N(C(C)C)C1 | 21 |
| C=CC1CC(=O)N(C(C)C)C1 + ClCl -> C=CC1CC(=O)N(C(C)CCl)C1 + Cl | -120 |
| C=CC1CC(=O)N(C(N)=O)C1 + O -> C=CC1CC(=O)N(C(=O)O)C1 + N | 10 |
| C=CC1CC(=O)N(C(N)=O)C1 + O -> NC(=O)N1CC(CCO)CC1=O | -40 |
| C=CC1CC(=O)N(C(N)=O)C1 + [H][H] -> CCC1CC(=O)N(C(N)=O)C1 | -131 |
| C=CC1CC(=O)N(C(N)=O)C1 + C -> C=C + CC1CC(=O)N(C(N)=O)C1 | 16 |
| C=CC1CC(=O)N(C)C1 + O -> CN1CC(CCO)CC1=O | -36 |
| C=CC1CC(=O)N(C)C1 + C=CC=C -> CN1CC(C2CC=CCC2)CC1=O | -167 |
| C=CC1CC(=O)N(C)C1 + ClCl -> C=CC1CC(=O)N(C)C1Cl + Cl | -140 |
| C=CC1CC(=O)N(C)C1 + Br -> CN1CC(CCBr)CC1=O | -71 |
| C=CC1CC(=O)N(C=O)C1 + Br -> CC(Br)C1CC(=O)N(C=O)C1 | -83 |
| C=CC1CC(=O)N(C=O)C1 + ClCl -> C=CC1CC(=O)N(C=O)C1Cl + Cl | -126 |
| C=CC1CC(=O)N(C=O)C1 + Br -> O=CN1CC(CCBr)CC1=O | -74 |
| C=CC1CC(=O)N(C=O)C1 + ClCl -> C=CC1CN(C=O)C(=O)C1Cl + Cl | -111 |
| C=CC1CC(=O)N(CC)C1 + Cl -> CCN1CC(C(C)Cl)CC1=O | -76 |
| C=CC1CC(=O)N(CC)C1 + ClCl -> C=CC1CN(CC)C(=O)C1Cl + Cl | -113 |
| C=CC1CC(=O)N(CC)C1 + ClCl -> C=CC1CC(=O)N(C(C)Cl)C1 + Cl | -136 |
| C=CC1CC(=O)N(CC)C1 + O -> CCN1CC(CCO)CC1=O | -36 |
| C=CC1CC(=O)N(CO)C1 + Br -> CC(Br)C1CC(=O)N(CO)C1 | -83 |
| C=CC1CC(=O)N(CO)C1 + ClCl -> C=CC1CC(=O)N(CO)C1Cl + Cl | -134 |
| C=CC1CC(=O)N(CO)C1 + O -> O=C1CC(CCO)CN1CO | -36 |
| C=CC1CC(=O)N(CO)C1 + Cl -> O=C1CC(CCCl)CN1CO | -62 |